Calculated tautomeric equilibria (gas phase, 298.15 K, ±1.5 kJ/mol):

| tautomer A | tautomer B | ΔH (A to B) (kJ/mol) | ΔG (A to B) (kJ/mol) | B at equilibrium (%) |
| --- | --- | --- | --- | --- |
| C#CC1=CCC(=O)S1 | C#Cc1ccc(O)s1 | 16 | 16 | <1 |